# Conformers, calculated (gas phase, atoms numbered as in the SMILES, hydrogens last, from a machine-learned potential, ±0.1 kcal/mol)

## CN(Cc1ccc(C#N)cc1)C(=O)CBr

conformer	shape	relative energy (kcal/mol)
1	C1-N2-C3-C4 -72°; N2-C3-C4-C5 -66°; C1-N2-C12-O13 171°; N2-C12-C14-Br15 78°	0.00
2	C1-N2-C3-C4 79°; N2-C3-C4-C5 -110°; C1-N2-C12-O13 -173°; N2-C12-C14-Br15 69°	0.28
3	C1-N2-C3-C4 -82°; N2-C3-C4-C5 -14°; C1-N2-C12-O13 -1°; N2-C12-C14-Br15 77°	0.96

## CCCCO[C@H]1NCCc2nsnc2[C@H]1Cl

conformer	shape	relative energy (kcal/mol)
1	C1-C2-C3-C4 -179°; C2-C3-C4-O5 62°; C3-C4-O5-C6 84°; C4-O5-C6-N7 69°	0.00
2	C1-C2-C3-C4 -64°; C2-C3-C4-O5 -173°; C3-C4-O5-C6 -179°; C4-O5-C6-N7 68°	0.08
3	C1-C2-C3-C4 -178°; C2-C3-C4-O5 179°; C3-C4-O5-C6 86°; C4-O5-C6-N7 69°	0.23
4	C1-C2-C3-C4 -60°; C2-C3-C4-O5 -53°; C3-C4-O5-C6 -108°; C4-O5-C6-N7 60°	0.65
5	C1-C2-C3-C4 -62°; C2-C3-C4-O5 -176°; C3-C4-O5-C6 85°; C4-O5-C6-N7 69°	0.94